## Calculated enthalpies of isomers (isolated molecules, 298.15 K, from a machine-learned potential, ±0.03 eV)

### C15H22OS2

isomer	enthalpy above the lowest of these (eV)
CS[C@@H]1CCC[C@H](SCCOc2ccccc2)C1	0.000
O=C(C[C@@H]1CC[C@@H]2CC[C@H]2C1)[C@]12SCCC[C@H]1S2	1.090
C#C[C@@]1(S)CCC[C@@H]2[C@@H](CC[C@@H]3COCS[C@H]32)C1	1.633

### C6H4N4O3S2

isomer	enthalpy above the lowest of these (eV)
O=C(Oc1nncs1)[C@@H](O)c1nncs1	0.000
O=[N+]([O-])c1ocnc1Cc1snnc1S	2.525